**Computed reaction thermochemistry (gas phase, 298.15 K, machine-learned potential, ±0.6 kcal/mol)**

reaction                                                                     type                                             heat of reaction (kcal/mol)  Gibbs energy of reaction (kcal/mol)  log10 K
O=C(O)CNS + C ⇌ CC(=O)O + CNS                                                exchange of groups with methane                  3.8                          1.2                                  -0.9
O=C(O)CNS + C ⇌ CCNS + O=CO                                                  exchange of groups with methane                  9.1                          7.0                                  -5.2
O=C(O)CN[N+](=O)[O-] + C ⇌ CC(=O)O + CN[N+](=O)[O-]                          exchange of groups with methane                  1.6                          -1.0                                 0.7
O=C(O)CN[N+](=O)[O-] + CN ⇌ CNC(=O)CN[N+](=O)[O-] + O                        condensation of the acid with methylamine        -8.0                         -7.5                                 5.5
O=C(O)CNc1ccc(Cl)cc1 + O[N+](=O)[O-] ⇌ O=C(O)CNc1ccc(Cl)cc1[N+](=O)[O-] + O  nitration of the aromatic ring with nitric acid  -29.2                        -27.3                                20.0
O=C(O)CNc1ccc(Cl)cc1 + C ⇌ CCNc1ccc(Cl)cc1 + O=CO                            exchange of groups with methane                  8.7                          6.6                                  -4.8